Isomers, calculated (isolated molecules, 298.15 K):

**C9H12OS (±2 kJ/mol)**

isomer             ΔH relative to the lowest isomer listed (kJ/mol)
C#CCCSC(=O)CCC=C   194
c1cc2c(o1)CCSCCC2  31
CCSCOc1ccccc1      30
SCCCOc1ccccc1      19
CCOc1cccc(SC)c1    16
OCSCCc1ccccc1      0

**C15H18N2O4S (±1.3 kJ/mol)**

isomer                                          ΔH relative to the lowest isomer listed (kJ/mol)
O=C(Oc1cc(S)ncc1CC(=O)[C@@H]1CO1)[C@@H]1CCCNC1  5
O=C(Oc1cc(S)ncc1CC(=O)[C@@H]1CO1)[C@H]1CCCNC1   0

**C12H23N2PS2 (±1.1 kJ/mol)**

isomer                                      ΔH relative to the lowest isomer listed (kJ/mol)
CP(C)[C@@H]1CS[C@H](/N=N/[C@@H]2CCCCSC2)C1  4
CP(C)[C@@H]1CS[C@H](/N=N/[C@H]2CCCCSC2)C1   0

**C8H11F3O2S (±1 kJ/mol)**

isomer                                ΔH relative to the lowest isomer listed (kJ/mol)
C=C[C@@H](OC/C=C\C(F)(F)F)[S@@](C)=O  16
C=C[C@@H](OC/C=C\C(F)(F)F)[S@](C)=O   15
C=C[C@@H](OC/C=C/C(F)(F)F)[S@@](C)=O  4
C=C[C@@H](OC/C=C/C(F)(F)F)[S@](C)=O   0